Calculated bond lengths and angles of CC[C@H]1CS[C@]2(CN)CCCC[C@H]2[C@@H]1OC (isolated molecules, atoms numbered as in the SMILES, hydrogens last)

bond,length (Å)
C1-C2,1.524
C2-C3,1.530
C3-C4,1.524
C4-S5,1.803
S5-C6,1.823
C6-C7,1.545
C7-N8,1.454
C6-C9,1.533
C9-C10,1.525
C10-C11,1.524
C11-C12,1.525
C12-C13,1.533
C13-C14,1.532
C14-O15,1.427
O15-C16,1.409
C14-C3,1.530
C13-C6,1.544
C1-H17,1.089
C1-H18,1.089
C1-H19,1.091
C2-H20,1.095
C2-H21,1.090
C3-H22,1.095
C4-H23,1.089
C4-H24,1.093
C7-H25,1.090
C7-H26,1.090
N8-H27,1.014
N8-H28,1.011
C9-H29,1.093
C9-H30,1.091
C10-H31,1.093
C10-H32,1.091
C11-H33,1.094
C11-H34,1.091
C12-H35,1.094
C12-H36,1.089
C13-H37,1.097
C14-H38,1.098
C16-H39,1.087
C16-H40,1.094
C16-H41,1.094

angle,value (degrees)
C1-C2-C3,113.9
C2-C3-C4,110.8
C2-C3-C14,110.5
C4-C3-C14,111.9
C3-C4-S5,113.6
C4-S5-C6,99.4
S5-C6-C7,109.3
S5-C6-C9,105.3
S5-C6-C13,109.5
C7-C6-C9,111.4
C7-C6-C13,112.6
C9-C6-C13,108.5
C6-C7-N8,116.6
C6-C9-C10,112.1